## Computed bonds broken and formed (gas phase, 298.15 K, bond dissociation enthalpies in kJ/mol, ±2 kJ/mol)

C#CCC1OC1CN + S (hydrogen sulfide) → C#CCC1OC1S + CN (methylamine): ΔH 35 kJ/mol
  broken: C-C in C#CCC1OC1CN 376, S-H in S (hydrogen sulfide) 380
  formed: C-S in C#CCC1OC1S 333, C-H in CN (methylamine) 388